**Computed geometry (gas phase, Å, at the energy minimum)**

36
C17H18O
H -0.4741 -2.0654 4.9214
C 0.7559 1.3847 2.0326
H -2.6853 0.2579 -0.4591
H -1.9256 0.4437 1.9294
C 0.2586 -0.6478 -4.9598
H 1.6195 2.0071 -3.3281
C -2.0299 1.0742 -0.1656
C 0.0783 -0.4467 3.6276
C -0.5535 -1.1169 -3.9386
H -1.1705 -1.9905 -4.0965
C 0.0793 -1.7751 4.0393
H -0.4760 0.2913 4.1939
C 0.7951 -2.7264 3.3208
C -0.5074 0.8540 -0.2351
H 2.0713 -0.7129 0.9105
C 1.5068 -1.0094 1.7862
H -0.2917 2.7351 0.7294
H 0.2805 -1.1506 -5.9155
H 1.6830 0.8601 -5.5254
C 1.0159 1.1307 -3.5156
H -2.2997 1.9786 -0.7093
C -0.3579 1.6892 1.0364
C 0.1962 0.6524 -2.4918
C -0.5942 -0.4745 -2.7014
H 0.6385 2.0428 2.8961
O 0.2315 1.3569 -1.3267
C 1.0442 0.4826 -4.7392
H -2.4430 2.1388 1.7936
H 2.0745 -3.0716 1.6319
C -1.8374 1.3570 1.3429
H -0.2520 -0.1942 -0.0553
H 1.7106 1.6384 1.5669
C 1.5106 -2.3394 2.1927
H 0.7998 -3.7589 3.6398
H -1.2412 -0.8501 -1.9243
C 0.7890 -0.0451 2.4960

Structure: c1ccc(C[C@@H]2CC[C@H]2Oc2ccccc2)cc1

32
C15H16O
H -0.8139 1.8234 -0.7825
H -4.4320 0.0537 -2.2422
C 1.6340 -0.9519 2.3118
H 2.9528 2.9590 -0.4989
C 2.4976 2.0614 -0.8740
H 0.0774 1.2062 1.3109
C -3.6499 0.1091 -1.4983
H 3.4177 -1.3008 0.9689
H 1.1491 -0.2980 -2.6940
C -1.6226 0.2551 0.4338
C 2.4032 -1.6397 1.1645
H -0.2092 -1.8167 1.5564
C 0.3856 -0.9134 1.4054
H 2.0133 0.0526 2.4942
H 2.1773 2.2307 -3.0138
C -2.6219 1.0350 -1.6302
H 0.9466 -1.9033 -0.5366
H 1.5497 -1.4844 3.2569
C 1.3114 -1.1575 0.1672
C -2.6630 -0.6684 0.5575
H -0.9501 0.3662 2.4611
C 1.5727 0.3402 -1.9389
C -3.6690 -0.7431 -0.3980
C -1.6168 1.1056 -0.6702
H -4.4689 -1.4613 -0.2829
C 1.6845 0.0376 -0.6199
C 2.1010 1.6613 -2.1048
H -2.6009 1.7040 -2.4794
C -0.5198 0.3053 1.4575
O 2.2567 1.0865 0.0465
H -2.6879 -1.3301 1.4147
H 2.3954 -2.7241 1.2571

Structure: c1ccc(C[C@@H]2CC[C@@H]2c2ccco2)cc1

30
C14H14O2
H 0.5615 -0.3825 -1.6816
H 0.1015 2.0012 -2.8902
H 1.0146 3.2838 -2.0662
H -0.1944 -3.7480 3.1782
C 0.7945 2.2206 -2.0805
H 2.3213 0.8022 -2.9938
C -1.9696 1.8254 0.5059
C -1.1474 1.4509 -0.5069
C 0.2993 1.5898 -0.7523
H -1.6736 2.3583 1.3921
C -3.1530 0.7320 -1.0304
C 2.1133 -1.7946 1.6419
C -0.0646 -1.4844 0.6450
C -3.2794 1.3559 0.1642
H -3.8461 0.2327 -1.6813
H 2.2236 -3.1899 3.2542
H -0.7203 -1.0112 -0.0688
O -1.8611 0.7795 -1.4603
H -4.1869 1.4685 0.7299
C 1.1544 0.3475 -1.1253
H -1.6424 -2.6459 1.4998
C 1.9811 1.2332 -2.0567
H 3.1630 -1.5391 1.6596
C 0.2219 -3.0319 2.4850
H 2.8269 1.6449 -1.5092
C -0.5872 -2.4145 1.5432
H 0.7649 2.0857 0.0993
C 1.5789 -2.7159 2.5274
O 1.9140 -0.2791 -0.1216
C 1.2912 -1.1754 0.6993

Structure: c1ccc(O[C@@H]2CC[C@H]2c2ccco2)cc1

19
C8H10S
H 0.7499 1.1666 3.0526
H -0.2962 1.5689 0.6370
C -1.0736 -0.1305 -2.9649
H 1.9590 -0.4869 0.7698
H 2.1488 1.2681 0.9639
C 0.8800 0.2165 2.5366
H -0.5610 -2.1991 -3.5102
C -0.9113 0.6697 -1.8001
C -0.5733 -1.3889 -2.8016
H -0.4300 -1.3030 1.6674
H -1.3792 0.0627 2.2903
H -1.5387 0.2104 -3.8767
H 1.3710 -0.4878 3.2027
C 1.4828 0.4248 1.1314
C -0.4284 -0.2281 1.8495
C -0.2929 0.0125 -0.7715
S 0.0944 -1.6029 -1.2383
C 0.0376 0.5313 0.5808
H -1.2388 1.6956 -1.7185

Structure: c1csc(C2CCC2)c1

17
C7H9Br
H 3.1625 -2.5760 -1.2711
C 0.5923 0.4590 0.9886
C -1.5755 0.6999 -0.0854
H -2.1956 0.2695 0.7073
C 0.2232 -0.8430 0.2227
H 1.5977 0.7911 0.7482
H -0.2587 -1.5286 0.9229
H -0.3311 -0.0080 -1.6973
C -0.8278 -0.4090 -0.8140
H 0.5481 0.2911 2.0643
C 2.3258 -2.0855 -0.8407
C 1.3741 -1.5275 -0.3545
H -0.7924 2.1287 1.3935
C -0.4601 1.4970 0.5774
Br 0.2930 2.7688 -0.7163
H -2.2111 1.3077 -0.7236
H -1.4643 -1.2354 -1.1223

Structure: C#C[C@@H]1CC[C@H](Br)C1

19
C9H10
C -0.3573 2.1705 -0.1746
H 0.5194 -0.1458 -1.5248
H -1.6243 1.3731 1.2839
C 0.1003 -3.2976 -1.2925
H -0.0547 -0.1174 2.2997
C 0.0273 3.0708 -0.8793
H 0.0539 -4.3268 -1.5474
C 0.1547 -2.1255 -1.0128
H -1.6654 -0.9029 0.4309
H -1.8150 0.0752 -1.0366
H 1.5102 -1.3088 1.0081
C 0.2007 -0.7137 -0.6498
C -0.7923 1.0483 0.6594
C 1.1681 -0.3955 0.5272
H 0.3557 3.8709 -1.4948
H 2.0448 0.1273 0.1510
H 0.9704 1.2741 1.9519
C 0.3685 0.4898 1.4991
C -1.1651 -0.1660 -0.1988

Structure: C#C[C@@H]1CC[C@@H](C#C)C1